Calculated reaction energies (isolated molecules, 298.15 K, ±1.7 to 5 kJ/mol):

reaction	type	heat of reaction (kJ/mol)
CC(Cl)CBr + methane (C) = bromoethane (CCBr) + chloroethane (CCCl)	exchange of groups with methane	20.3
CC(Cl)CBr = C=C(C)Cl + hydrogen bromide (Br)	loss of hydrogen bromide	66.8
CC(Cl)CBr = CC=CBr + hydrogen chloride (Cl)	loss of hydrogen chloride	69.5
CC(Cl)CBr + hydrogen chloride (Cl) = CC(Cl)CCl + hydrogen bromide (Br)	exchange of bromine for chlorine	9.3
CC(Cl)CBr + ammonia (N) = CC(Cl)CN + hydrogen bromide (Br)	exchange of bromine for amino	16.5
CC(Cl)CBr + chlorine (ClCl) = ClCC(Cl)CBr + hydrogen chloride (Cl)	chlorination of a saturated carbon	-109.9
CC(Cl)CBr + water (O) = CC(O)CBr + hydrogen chloride (Cl)	exchange of chlorine for hydroxyl	14.7
CC(Cl)CBr + chlorine (ClCl) = CC(Cl)(Cl)CBr + hydrogen chloride (Cl)	chlorination of a saturated carbon	-111.0
CSCC(=O)C(=O)O + hydroxylamine (NO) = CSCC(=NO)C(=O)O + water (O)	oxime formation	-53.6
CSCC(=O)C(=O)O + methylamine (CN) = CNC(=O)C(=O)CSC + water (O)	condensation of the acid with methylamine	-47.6
CSCC(=O)C(=O)O + hydrogen peroxide (OO) = CS(=O)CC(=O)C(=O)O + water (O)	oxidation of the sulfur atom with hydrogen peroxide	-207.5
CSCC(=O)C(=O)O + chlorine (ClCl) = O=C(O)C(=O)CSCCl + hydrogen chloride (Cl)	chlorination of a saturated carbon	-106.0
CSCC(=O)C(=O)O + hydrogen cyanide (C#N) = CSCC(O)(C#N)C(=O)O	addition of hydrogen cyanide to the carbonyl group	-48.4
CSCC(=O)C(=O)O + methanol (CO) = COC(O)(CSC)C(=O)O	addition of methanol to the carbonyl group	-42.6
CSCC(=O)C(=O)O + chlorine (ClCl) = CSC(Cl)C(=O)C(=O)O + hydrogen chloride (Cl)	chlorination of a saturated carbon	-98.5
CSCC(=O)C(=O)O + methylamine (CN) = CN=C(CSC)C(=O)O + water (O)	imine formation with methylamine	-25.5
CNC(=O)NCBr + ammonia (N) = CNC(=O)NCN + hydrogen bromide (Br)	exchange of bromine for amino	10.5
CNC(=O)NCBr + water (O) = methylamine (CN) + O=C(O)NCBr	hydrolysis of the C(=O)-N bond	20.6
CNC(=O)NCBr + chlorine (ClCl) = O=C(NCCl)NCBr + hydrogen chloride (Cl)	chlorination of a saturated carbon	-123.1
CNC(=O)NCBr + hydrogen chloride (Cl) = CNC(=O)NCCl + hydrogen bromide (Br)	exchange of bromine for chlorine	9.9
CNC(=O)NCBr + water (O) = CNC(=O)O + NCBr	hydrolysis of the C(=O)-N bond	0.5
CNC(=O)NCBr + chlorine (ClCl) = CNC(=O)NC(Cl)Br + hydrogen chloride (Cl)	chlorination of a saturated carbon	-104.7
NCc1cccc(C=CCS)c1 + nitric acid (O[N+](=O)[O-]) = NCc1cc(C=CCS)ccc1[N+](=O)[O-] + water (O)	nitration of the aromatic ring with nitric acid	-122.0
NCc1cccc(C=CCS)c1 + hydrogen ([H][H]) = NCc1cccc(CCCS)c1	hydrogenation of the C=C bond	-111.3
NCc1cccc(C=CCS)c1 + water (O) = NCc1cccc(C(O)CCS)c1	addition of water to the C=C bond	-32.7
NCc1cccc(C=CCS)c1 + bromine (BrBr) = NCc1cccc(C(Br)C(Br)CS)c1	addition of bromine to the C=C bond	-107.2
NCc1cccc(C=CCS)c1 + 1,3-butadiene (C=CC=C) = NCc1cccc(C2CC=CCC2CS)c1	Diels-Alder reaction with 1,3-butadiene	-158.1
NCc1cccc(C=CCS)c1 + water (O) = NCc1cccc(CC(O)CS)c1	addition of water to the C=C bond	-39.5
NCc1cccc(C=CCS)c1 + nitric acid (O[N+](=O)[O-]) = NCc1cccc(C=CCS)c1[N+](=O)[O-] + water (O)	nitration of the aromatic ring with nitric acid	-113.0
NCc1cccc(C=CCS)c1 + hydrogen chloride (Cl) = NCc1cccc(CC(Cl)CS)c1	addition of hydrogen chloride to the C=C bond	-58.9
CN(C)CN=CCS(C)(=O)=O + methane (C) = C=NCN(C)C + CCS(C)(=O)=O	exchange of groups with methane	31.9
CN(C)CN=CCS(C)(=O)=O + methane (C) = CC=NCN(C)C + dimethyl sulfone (CS(C)(=O)=O)	exchange of groups with methane	9.9
CN(C)CN=CCS(C)(=O)=O + chlorine (ClCl) = CN(C)CN=CC(Cl)S(C)(=O)=O + hydrogen chloride (Cl)	chlorination of a saturated carbon	-98.4
CN(C)CN=CCS(C)(=O)=O + hydrogen ([H][H]) = CN(C)CNCCS(C)(=O)=O	hydrogenation of the C=N bond	-92.2
CN(C)CN=CCS(C)(=O)=O + chlorine (ClCl) = CN(C)CN=CCS(=O)(=O)CCl + hydrogen chloride (Cl)	chlorination of a saturated carbon	-96.4
NC1CC(=O)N(C=O)C1 + chlorine (ClCl) = NC1CN(C=O)C(=O)C1Cl + hydrogen chloride (Cl)	chlorination of a saturated carbon	-110.5
NC1CC(=O)N(C=O)C1 + hydrogen peroxide (OO) = NC1CC(=O)N(C(=O)O)C1 + water (O)	oxidation of the C(=O)-H group with hydrogen peroxide	-357.1
NC1CC(=O)N(C=O)C1 + chlorine (ClCl) = NC1CC(=O)N(C=O)C1Cl + hydrogen chloride (Cl)	chlorination of a saturated carbon	-127.3
Nc1coc(C(=O)O)n1 + nitric acid (O[N+](=O)[O-]) = Nc1nc(C(=O)O)oc1[N+](=O)[O-] + water (O)	nitration of the aromatic ring with nitric acid	-112.1
Nc1coc(C(=O)O)n1 + methanol (CO) = COC(=O)c1nc(N)co1 + water (O)	esterification with methanol	-18.4
Nc1coc(C(=O)O)n1 = Nc1cocn1 + carbon dioxide (O=C=O)	loss of carbon dioxide	-34.8
Nc1coc(C(=O)O)n1 + methylamine (CN) = CNC(=O)c1nc(N)co1 + water (O)	condensation of the acid with methylamine	-45.1
Nc1coc(C(=O)O)n1 + methane (C) = Cc1nc(N)co1 + formic acid (O=CO)	exchange of groups with methane	6.6
Nc1coc(C(=O)O)n1 + chlorine (ClCl) = Nc1nc(C(=O)O)oc1Cl + hydrogen chloride (Cl)	chlorination of the aromatic ring	-106.2
O=C(Nc1nnon1)c1cc(O)cc([N+](=O)[O-])c1C(F)(F)F + methane (C) = Cc1cc(O)cc([N+](=O)[O-])c1C(F)(F)F + O=CNc1nnon1	exchange of groups with methane	8.7
O=C(Nc1nnon1)c1cc(O)cc([N+](=O)[O-])c1C(F)(F)F + water (O) = Nc1nnon1 + O=C(O)c1cc(O)cc([N+](=O)[O-])c1C(F)(F)F	hydrolysis of the C(=O)-N bond	-12.8
O=C(Nc1nnon1)c1cc(O)cc([N+](=O)[O-])c1C(F)(F)F + chlorine (ClCl) = O=C(Nc1nnon1)c1cc(O)c(Cl)c([N+](=O)[O-])c1C(F)(F)F + hydrogen chloride (Cl)	chlorination of the aromatic ring	-107.4
O=C(Nc1nnon1)c1cc(O)cc([N+](=O)[O-])c1C(F)(F)F + 3 hydrogen ([H][H]) = Nc1cc(O)cc(C(=O)Nc2nnon2)c1C(F)(F)F + 2 water (O)	reduction of the nitro group with hydrogen	-501.4
O=C(Nc1nnon1)c1cc(O)cc([N+](=O)[O-])c1C(F)(F)F + methane (C) = Cc1c(C(=O)Nc2nnon2)cc(O)cc1[N+](=O)[O-] + fluoroform (FC(F)F)	exchange of groups with methane	-13.7
O=C(Nc1nnon1)c1cc(O)cc([N+](=O)[O-])c1C(F)(F)F + chlorine (ClCl) = O=C(Nc1nnon1)c1c(Cl)c(O)cc([N+](=O)[O-])c1C(F)(F)F + hydrogen chloride (Cl)	chlorination of the aromatic ring	-118.6
O=C(Nc1nnon1)c1cc(O)cc([N+](=O)[O-])c1C(F)(F)F + nitric acid (O[N+](=O)[O-]) = O=C(Nc1nnon1)c1cc(O)c([N+](=O)[O-])c([N+](=O)[O-])c1C(F)(F)F + water (O)	nitration of the aromatic ring with nitric acid	-91.3
O=C(Nc1nnon1)c1cc(O)cc([N+](=O)[O-])c1C(F)(F)F + nitric acid (O[N+](=O)[O-]) = O=C(Nc1nnon1)c1c([N+](=O)[O-])c(O)cc([N+](=O)[O-])c1C(F)(F)F + water (O)	nitration of the aromatic ring with nitric acid	-109.6